**Calculated bonds broken and formed (isolated molecules, 298.15 K, bond dissociation enthalpies in kcal/mol, ±0.6 kcal/mol)**

COC1CCCC(NC(C)=O)N1 + ammonia, N -> CON + CC(=O)NC1CCCCN1: ΔH 41.1 kcal/mol
  broken: O-C in COC1CCCC(NC(C)=O)N1 82.6, N-H in ammonia, N 107.2
  formed: O-N in CON 55.3, C-H in CC(=O)NC1CCCCN1 93.4